Computed tautomers (isolated molecules, 298.15 K, from a machine-learned potential, ±0.4 kcal/mol)

tautomer A: tautomer B | ΔH (A to B) (kcal/mol) | ΔG (A to B) (kcal/mol)
CC(O)=NC(C)CCF: CC(=O)NC(C)CCF | -11.5 | -11.9
C=C(O)NC(C)CCF: CC(=O)NC(C)CCF | -25.5 | -26.4
C=C(O)NC(C)CCS: CC(=O)NC(C)CCS | -24.3 | -24.8
CC(O)=NC(C)CCS: CC(=O)NC(C)CCS | -11.6 | -11.7
C=C(O)NCCC(C)C: CC(=O)NCCC(C)C | -25.2 | -25.5
CC(O)=NCCC(C)C: CC(=O)NCCC(C)C | -14.5 | -14.9
CC(O)=NCCC(C)F: CC(=O)NCCC(C)F | -13.9 | -14.0
C=C(O)NCCC(C)F: CC(=O)NCCC(C)F | -25.1 | -26.1
C=C(O)NCCC(C)N: CC(=O)NCCC(C)N | -24.4 | -25.9
CC(O)=NCCC(C)N: CC(=O)NCCC(C)N | -15.2 | -14.9
C=C(O)NCCC(C)O: CC(=O)NCCC(C)O | -28.8 | -29.6
CC(O)=NCCC(C)O: CC(=O)NCCC(C)O | -15.7 | -15.6
C=C(O)OC(C)CCS: CC(=O)OC(C)CCS | -26.8 | -27.1
C=C(O)OCCC(C)F: CC(=O)OCCC(C)F | -25.8 | -26.3
C=C(O)OCCC(C)N: CC(=O)OCCC(C)N | -25.5 | -26.7
C=C(O)OCCC(C)S: CC(=O)OCCC(C)S | -26.9 | -26.7
CC(Br)CC=CO: CC(Br)CCC=O | -8.8 | -8.9
CC(Br)CC=[N+]([O-])O: CC(Br)CC[N+](=O)[O-] | -11.3 | -11.0